## Computed bonds broken and formed (isolated molecules, 298.15 K, bond dissociation enthalpies in kcal/mol, ±0.5 kcal/mol)

CC(=O)OC(=O)CS(C)(=O)=O + N -> CC(=O)OC(N)=O + CS(C)(=O)=O: ΔH -10.7 kcal/mol
  broken: C-C in CC(=O)OC(=O)CS(C)(=O)=O 90.2, N-H in N 107.2
  formed: C-N in CC(=O)OC(N)=O 103.5, C-H in CS(C)(=O)=O 104.6